Heart of single atoms of Li, Li20, computed

Start (Å):
Li -0.01 1.69 0.03
Li 0.81 3.03 -0.17
Li 2.02 3.77 -0.05
Li 3.58 3.67 0.02
Li 4.67 2.85 -0.01
Li 5.12 1.33 -0.03
Li 4.76 -0.24 0.01
Li 3.71 -1.56 -0.02
Li 2.60 -2.69 0.04
Li 1.23 -3.61 0.04
Li 0.27 -4.73 0.03
Li -1.36 -3.42 -0.06
Li -2.54 -2.57 -0.00
Li -3.79 -1.51 -0.01
Li -4.74 -0.30 0.16
Li -5.17 1.16 -0.02
Li -4.80 2.72 -0.06
Li -3.56 3.66 0.01
Li -2.07 3.83 0.00
Li -0.69 3.09 -0.01

Relaxed: Li20
Energy released: 1142 kcal/mol, ±2%

Heated to 2200 K, 1.5 ps at each temperature: Li19 and Li

* * *

House of single atoms of F and Li, Li7F9

Start (Å):
F -3.80 -0.06 0.06
Li -2.01 0.18 0.01
F -0.35 0.00 0.02
F 1.45 -0.07 0.10
Li 3.28 -0.03 0.00
F 3.64 1.27 -0.00
Li 3.81 3.06 0.03
F 3.86 4.81 -0.02
Li 2.60 6.10 0.07
F 1.40 7.37 0.00
Li 0.19 8.60 -0.05
Li -1.13 7.64 0.04
F -2.29 6.43 -0.07
Li -3.53 5.13 -0.04
F -3.84 3.38 0.06
F -3.74 1.71 -0.13

Relaxed: Li7F9
Energy released: 1244 kJ/mol, ±2%

Heated to 2200 K, 1.5 ps at each temperature: Li5F5, Li2F2 and F2 (fluorine)

* * *

House of single atoms of Si, Si16

Start (Å):
Si (-5.08, -0.03, 0.08); Si (-2.76, -0.02, 0.05); Si (-0.20, -0.06, 0.05); Si (2.05, 0.06, -0.03); Si (4.45, -0.05, -0.02); Si (5.10, 1.76, -0.11); Si (5.03, 4.15, -0.03); Si (5.02, 6.41, -0.01); Si (3.61, 8.18, 0.07); Si (1.88, 9.94, 0.06); Si (0.18, 11.59, 0.06); Si (-1.49, 10.33, -0.05); Si (-3.09, 8.72, 0.01); Si (-4.78, 6.88, -0.00); Si (-4.98, 4.82, 0.05); Si (-5.07, 2.41, -0.02)

Relaxed: Si16
Energy released: 1816 kJ/mol, ±2%

Relaxed positions (Å):
Si -1.53 4.52 -1.59
Si -0.26 2.52 -2.17
Si -0.20 0.34 -1.69
Si -0.42 1.43 0.38
Si 1.70 2.10 -0.78
Si 0.28 3.77 0.13
Si 0.19 5.24 2.02
Si 2.12 5.91 3.08
Si 1.17 7.65 1.87
Si 1.89 7.51 -0.36
Si 2.44 6.28 -2.15
Si 0.39 5.83 -1.21
Si -0.72 7.02 0.59
Si -2.84 6.35 -0.14
Si -2.18 5.25 1.86
Si -2.16 3.33 0.34

* * *

House of single atoms of Zn, Zn16

Start (Å):
Zn -5.01 0.04 -0.04
Zn -2.70 -0.02 -0.04
Zn -0.31 0.14 -0.04
Zn 2.14 -0.05 -0.02
Zn 4.35 -0.04 0.04
Zn 5.18 1.84 -0.07
Zn 4.96 4.18 -0.12
Zn 5.00 6.57 0.02
Zn 3.58 8.23 0.06
Zn 2.03 10.02 -0.03
Zn 0.21 11.67 0.01
Zn -1.50 10.47 0.06
Zn -3.16 8.83 0.09
Zn -4.76 7.09 -0.09
Zn -5.15 4.89 -0.04
Zn -5.11 2.42 -0.06

Relaxed: Zn16
Energy released: 87 kcal/mol, ±2%

Heated to 2200 K, 1.5 ps at each temperature: Zn2 and 14 Zn

* * *

Ladder of single atoms of S and Zn, Zn7S10

Start (Å):
Zn -0.07 0.11 -0.09
Zn -0.01 2.12 -0.00
S 0.01 4.24 0.11
S 0.03 6.55 0.05
Zn -0.02 8.50 -0.05
S -0.02 10.63 -0.07
Zn -0.13 12.79 -0.18
S 4.44 0.01 0.03
S 4.56 2.14 0.06
Zn 4.59 4.21 0.07
Zn 4.49 6.39 -0.06
S 4.43 8.59 0.05
S 4.51 10.64 -0.13
S 4.44 12.85 0.01
Zn 2.14 2.55 0.06
S 2.30 6.73 -0.02
S 2.31 10.98 -0.03

Relaxed: Zn7S10
Energy released: 18.2 eV, ±2%

Relaxed positions (Å):
Zn (-1.36, 3.15, 1.67); Zn (0.35, 4.37, 0.12); S (-0.20, 3.92, -2.10); S (1.70, 6.80, -3.10); Zn (-0.17, 6.21, -1.86); S (-0.20, 6.64, 0.35); Zn (1.75, 7.83, 0.17); S (2.33, 3.31, 0.71); S (3.55, 3.72, -1.00); Zn (3.64, 5.30, 0.87); Zn (4.33, 7.44, 1.55); S (6.14, 8.72, 1.37); S (5.30, 10.47, 2.09); S (3.53, 10.60, 1.13); Zn (1.98, 4.61, -2.37); S (2.82, 7.99, -1.80); S (2.51, 8.96, 2.00)

Heated to 2200 K, 1.5 ps at each temperature: Zn6S10 and Zn

* * *

Table of single atoms of Si, Si22

Start (Å):
Si -5.09 -3.44 -0.10
Si -2.58 -3.34 -0.05
Si -0.32 -3.40 -0.06
Si 2.14 -3.40 -0.04
Si 4.57 -3.49 0.08
Si 5.15 -1.38 -0.16
Si 5.08 0.99 0.11
Si 5.08 3.22 0.11
Si 2.67 3.28 -0.01
Si 0.23 3.24 -0.03
Si -2.20 3.40 0.03
Si -4.51 3.43 0.01
Si -5.11 1.44 -0.02
Si -5.09 -0.88 0.05
Si -5.12 -3.42 -2.62
Si -5.11 -3.39 -5.00
Si -5.04 3.49 -2.50
Si -5.05 3.31 -5.13
Si 5.07 -3.46 -2.42
Si 5.21 -3.39 -4.94
Si 4.93 3.33 -2.50
Si 5.07 3.41 -5.17

Relaxed: Si22
Energy released: 30.6 eV, ±2%

Relaxed positions (Å):
Si (-3.38, -2.90, 0.55); Si (-1.18, -2.39, -0.15); Si (0.75, -2.53, 1.36); Si (1.15, -0.49, 0.29); Si (2.36, -2.43, -0.46); Si (3.80, -0.34, -0.30); Si (2.29, 1.56, -0.10); Si (0.76, 3.38, -0.20); Si (1.15, 2.16, -2.32); Si (-0.84, -1.75, -2.62); Si (-0.64, 0.83, -3.44); Si (-1.12, 2.26, -1.35); Si (-0.90, -0.00, -0.81); Si (-3.12, -0.55, -0.05); Si (-3.16, -2.70, -1.71); Si (-2.78, -2.09, -3.94); Si (-2.66, 2.08, -3.20); Si (-2.96, -0.18, -2.51); Si (1.42, -1.22, -2.16); Si (2.98, 0.57, -2.37); Si (2.99, 3.63, -1.29); Si (3.06, 2.62, -3.58)